## Bonds broken and formed, computed (gas phase, 298.15 K, bond dissociation enthalpies in kJ/mol, from a machine-learned potential, ±2 kJ/mol)

CN(C)CC(F)P(C)C + CCl (chloromethane) -> CC(F)P(C)C + CN(C)CCl: ΔH -32 kJ/mol
  broken: C-C in CN(C)CC(F)P(C)C 332, C-Cl in CCl (chloromethane) 350
  formed: C-C in CC(F)P(C)C 371, C-Cl in CN(C)CCl 343

CNc1ncc(C)[nH]1 + N (ammonia) -> CN (methylamine) + Cc1cnc(N)[nH]1: ΔH 19 kJ/mol
  broken: C-N in CNc1ncc(C)[nH]1 266, N-H in N (ammonia) 449
  formed: C-N in CN (methylamine) 352, N-H in Cc1cnc(N)[nH]1 344

[O-][N+]#CC1CO1 + [H][H] (hydrogen) -> C#[N+][O-] + C1CO1 (ethylene oxide): ΔH -27 kJ/mol
  broken: C-C in [O-][N+]#CC1CO1 411, H-H in [H][H] (hydrogen) 435
  formed: C-H in C#[N+][O-] 438, C-H in C1CO1 (ethylene oxide) 435

Cc1ccnc(Cl)c1 + ClCl (chlorine) -> Cl (hydrogen chloride) + Cc1cc(Cl)nc(Cl)c1: ΔH -126 kJ/mol
  broken: H-C in Cc1ccnc(Cl)c1 453, Cl-Cl in ClCl (chlorine) 242
  formed: H-Cl in Cl (hydrogen chloride) 431, C-Cl in Cc1cc(Cl)nc(Cl)c1 390